# Bond lengths and angles (calculated, isolated molecules, atoms numbered as in the SMILES, hydrogens last)

## CP(C)c1nc(C[C@@H]2CCO[C@H]3CC[C@@H]23)nc2cccnc12

bond: length (Å)
C1-P2: 1.839
P2-C3: 1.831
P2-C4: 1.836
C4:N5: 1.316
N5:C6: 1.369
C6-C7: 1.499
C7-C8: 1.527
C8-C9: 1.524
C9-C10: 1.518
C10-O11: 1.419
O11-C12: 1.402
C12-C13: 1.544
C13-C14: 1.550
C14-C15: 1.547
C6:N16: 1.312
N16:C17: 1.364
C17:C18: 1.412
C18:C19: 1.369
C19:C20: 1.414
C20:N21: 1.315
N21:C22: 1.358
C22:C4: 1.429
C15-C8: 1.527
C22:C17: 1.404
C15-C12: 1.544

angle: value (degrees)
C1-P2-C3: 99.8
C1-P2-C4: 100.1
C3-P2-C4: 99.0
P2-C4-N5: 119.4
P2-C4-C22: 120.2
N5-C4-C22: 120.3
C4-N5-C6: 118.4
N5-C6-C7: 115.2
N5-C6-N16: 126.3
C7-C6-N16: 118.5
C6-C7-C8: 112.7
C7-C8-C9: 113.1
C7-C8-C15: 110.4
C9-C8-C15: 109.7

## CC(C)CO[SiH2]S(C)(=O)=O

bond: length (Å)
C1-C2: 1.522
C2-C3: 1.524
C2-C4: 1.515
C4-O5: 1.438
O5-Si6: 1.616
Si6-S7: 2.209
S7-C8: 1.773
S7=O9: 1.449
S7=O10: 1.445

angle: value (degrees)
C1-C2-C3: 111.1
C1-C2-C4: 111.1
C3-C2-C4: 108.8
C2-C4-O5: 109.9
C4-O5-Si6: 123.6
O5-Si6-S7: 110.3
Si6-S7-C8: 107.7
Si6-S7-O9: 107.4
Si6-S7-O10: 107.2
C8-S7-O9: 106.9
C8-S7-O10: 107.4
O9-S7-O10: 119.6

## Cc1nc(S(=O)(=O)c2nnsn2)c(C[C@@H](O)S(N)(=O)=O)[nH]1

bond: length (Å)
C1-C2: 1.486
C2:N3: 1.310
N3:C4: 1.377
C4-S5: 1.726
S5=O6: 1.430
S5=O7: 1.420
S5-C8: 1.794
C8:N9: 1.366
N9:N10: 1.297
N10:S11: 1.648
S11:N12: 1.614
C4:C13: 1.375
C13-C14: 1.491
C14-C15: 1.520
C15-O16: 1.407
C15-S17: 1.801
S17-N18: 1.620
S17=O19: 1.435
S17=O20: 1.425
C13:N21: 1.365
N21:C2: 1.366
N12:C8: 1.313

angle: value (degrees)
C1-C2-N3: 125.9
C1-C2-N21: 123.0
N3-C2-N21: 111.1
C2-N3-C4: 104.8
N3-C4-S5: 119.9
N3-C4-C13: 111.8
S5-C4-C13: 128.3
C4-S5-O6: 108.4
C4-S5-O7: 111.3
C4-S5-C8: 101.3
O6-S5-O7: 121.5
O6-S5-C8: 106.1
O7-S5-C8: 106.2
S5-C8-N9: 120.5